Enthalpies of homolysis of CC(C)OC(=O)CC(F)(F)F (calculated, gas phase, 298.15 K, from a machine-learned potential, ±2 kJ/mol):

| bond | radicals formed | enthalpy of homolysis (kJ/mol) |
| --- | --- | --- |
| C-C | [CH3] + C[CH]OC(=O)CC(F)(F)F | 377.3 |
| C-O | C[CH]C + [O]C(=O)CC(F)(F)F | 389.3 |
| C-O | CC(C)[O] + O=[C]CC(F)(F)F | 425.5 |
| C-C | CC(C)O[C]=O + [CH2]C(F)(F)F | 384.5 |
| C-C | [CH2]C(=O)OC(C)C + F[C](F)F | 391.5 |
| C-F | CC(C)OC(=O)C[C](F)F + [F] | 530.1 |
| C-H | [CH2]C(C)OC(=O)CC(F)(F)F + [H] | 430.4 |
| C-H | C[C](C)OC(=O)CC(F)(F)F + [H] | 416.6 |
| C-H | CC(C)OC(=O)[CH]C(F)(F)F + [H] | 418.3 |